**Proton affinities, computed (isolated molecules, 298.15 K, ±0.6 kcal/mol)**

**Cc1ccc2ccc(-c3ccccc3)cc2n1**

ion formed,atom,proton affinity (kcal/mol)
Cc1ccc2ccc(-c3ccccc3)cc2[nH+]1,N,234.0

**C#CCC1COCO1**

ion formed,atom,proton affinity (kcal/mol)
C#CCC1C[OH+]CO1,O,194.1
C#CCC1COC[OH+]1,O,193.9